**Computed reaction enthalpies from bond strengths (isolated molecules, 298.15 K, bond dissociation enthalpies in kcal/mol, machine-learned potential, ±0.5 kcal/mol)**

N#CNC(=O)NO + N → N#CNC(N)=O + NO; broken C-N in N#CNC(=O)NO 79.6, N-H in N 107.2; formed C-N in N#CNC(N)=O 104.1, N-H in NO 84.8; ΔH 186.8 - 188.9 = -2.1 kcal/mol